A distorted molecule, calculated forces (meV/Å, ±9) and positions (Å). Atoms in the order of the SMILES, hydrogens last

## C=CC/C(=C\c1ccc(Cl)cc1)C1CC1

Energy above the relaxed shape: 11182 meV

atom Fx Fy Fz x y z
C1 10779 -12612 -5775 2.640 -0.125 -1.268
C2 -6080 17570 5133 2.389 0.877 -0.754
C3 7408 7305 7680 0.735 1.306 -0.705
C4 -4222 -1774 -4189 -0.026 0.242 -0.948
C5 -442 1066 -4407 -0.613 -0.623 -0.078
C6 14426 4712 -8627 -0.640 -0.670 1.353
C7 1513 -1022 -1550 0.695 -0.464 1.960
C8 3429 113 1693 0.738 -0.780 3.258
C9 4137 980 -1851 -0.476 -1.059 3.961
Cl10 -108 -259 5135 -0.286 -0.996 5.539
C11 -6242 -1671 102 -1.585 -1.158 3.313
C12 -11168 -3745 10463 -1.612 -1.087 1.872
C13 1593 -2029 5988 -0.278 0.397 -2.677
C14 632 -2923 -5121 -1.526 -0.165 -3.022
C15 191 4901 5631 -1.427 1.188 -3.178
H16 -2555 593 -37 3.844 -0.333 -1.411
H17 -2632 -2745 -526 2.272 -1.057 -1.264
H18 -1353 -2379 298 3.065 1.856 -0.737
H19 350 -466 -3536 0.621 1.576 0.660
H20 -1187 -3201 -53 0.828 2.463 -1.066
H21 -123 -572 727 -1.284 -1.237 -0.678
H22 -3498 116 1279 1.776 -0.393 1.367
H23 -3139 40 -1253 1.825 -0.794 3.826
H24 2311 581 -1881 -2.575 -1.373 3.972
H25 -1331 -538 -1535 -2.590 -1.121 1.533
H26 -51 -195 -1009 0.706 0.294 -3.077
H27 323 -1504 -1884 -1.640 -0.561 -3.973
H28 -3109 -1946 3837 -2.241 -0.585 -2.511
H29 672 1955 -4640 -1.111 1.774 -3.896
H30 -525 -348 -90 -1.749 1.865 -2.381